## Bond lengths and angles, calculated (gas phase, atoms numbered as in the SMILES, hydrogens last)

### CC(=O)N[C@H]1CCCN(/C=N/c2nnn(C(N)=O)n2)C1

bond,length (Å)
C1-C2,1.505
C2=O3,1.220
C2-N4,1.364
N4-C5,1.451
C5-C6,1.527
C6-C7,1.530
C7-C8,1.525
C8-N9,1.457
N9-C10,1.344
C10=N11,1.294
N11-C12,1.370
C12:N13,1.373
N13:N14,1.300
N14:N15,1.324
N15-C16,1.444
C16-N17,1.344
C16=O18,1.198
N15:N19,1.339
N9-C20,1.451
C20-C5,1.534
N19:C12,1.324
C1-H21,1.091
C1-H22,1.089
C1-H23,1.085
N4-H24,1.004
C5-H25,1.090
C6-H26,1.092
C6-H27,1.091
C7-H28,1.093
C7-H29,1.090
C8-H30,1.092
C8-H31,1.086
C10-H32,1.089
N17-H33,1.001
N17-H34,1.004
C20-H35,1.087
C20-H36,1.092

angle,value (degrees)
C1-C2-O3,123.2
C1-C2-N4,115.5
O3-C2-N4,121.2
C2-N4-C5,121.4
N4-C5-C6,110.0
N4-C5-C20,110.3
C6-C5-C20,109.8
C5-C6-C7,112.3
C6-C7-C8,110.8
C7-C8-N9,109.8
C8-N9-C10,119.8
C8-N9-C20,114.5
C10-N9-C20,118.6
N9-C10-N11,122.6

### CC(=O)C/C=N/C(=O)C[Si](C)(C)C

bond,length (Å)
C1-C2,1.504
C2=O3,1.211
C2-C4,1.518
C4-C5,1.491
C5=N6,1.271
N6-C7,1.429
C7=O8,1.211
C7-C9,1.487
C9-Si10,1.899
Si10-C11,1.863
Si10-C12,1.867
Si10-C13,1.864
C1-H14,1.085
C1-H15,1.090
C1-H16,1.090
C4-H17,1.090
C4-H18,1.095
C5-H19,1.091
C9-H20,1.090
C9-H21,1.091
C11-H22,1.091
C11-H23,1.091
C11-H24,1.091
C12-H25,1.091
C12-H26,1.091
C12-H27,1.091
C13-H28,1.091
C13-H29,1.092
C13-H30,1.091

angle,value (degrees)
C1-C2-O3,122.4
C1-C2-C4,116.2
O3-C2-C4,121.4
C2-C4-C5,112.2
C4-C5-N6,121.0
C5-N6-C7,115.3
N6-C7-O8,121.6
N6-C7-C9,113.9
O8-C7-C9,124.5
C7-C9-Si10,113.0
C9-Si10-C11,108.5
C9-Si10-C12,106.1
C9-Si10-C13,110.5
C11-Si10-C12,110.8